Electron affinities of radicals (calculated, gas phase, 298.15 K, machine-learned potential, ±2 kJ/mol)

| radical | anion | electron affinity (kJ/mol) |
| --- | --- | --- |
| C[CH]C(=O)NCC | C[CH-]C(=O)NCC | 123.5 |
| CC[CH]C(=O)NCC | CC[CH-]C(=O)NCC | 130.3 |
| CC[CH]C(=O)NC | CC[CH-]C(=O)NC | 130.8 |
| CC[CH]C(=O)NCCC | CC[CH-]C(=O)NCCC | 131.2 |
| CCCC(=O)NC[NH] | CCCC(=O)NC[NH-] | 134.5 |
| CC[CH]C(=O)NCN | CC[CH-]C(=O)NCN | 153.7 |
| CCCC(=O)N[CH]C#N | CCCC(=O)N[CH-]C#N | 163.7 |
| CC[CH]C(=O)NCC=O | CC[CH-]C(=O)NCC=O | 165.3 |
| CCCNC(=O)[CH]SC | CCCNC(=O)[CH-]SC | 167.3 |
| CC[CH]C(=O)NCO | CC[CH-]C(=O)NCO | 169.4 |
| CCCNC(=O)[CH]S | CCCNC(=O)[CH-]S | 174.0 |
| CC[CH]C(=O)NCCO | CC[CH-]C(=O)NCCO | 177.8 |
| CCCC(=O)N[CH]C=O | CCCC(=O)N[CH-]C=O | 181.8 |
| CC[CH]C(=O)NCC#N | CC[CH-]C(=O)NCC#N | 183.2 |
| CCCC(=O)NCC[O] | CCCC(=O)NCC[O-] | 243.3 |
| CCCC(=O)NC[O] | CCCC(=O)NC[O-] | 244.3 |
| CC[N]C(=O)CC | CC[N-]C(=O)CC | 249.9 |
| CCCC(=O)[N]C | CCCC(=O)[N-]C | 252.6 |
| CCCNC(=O)[CH]C#N | CCCNC(=O)[CH-]C#N | 253.1 |
| CCCNC(=O)C[S] | CCCNC(=O)C[S-] | 254.2 |
| CCCC(=O)[N]CC | CCCC(=O)[N-]CC | 257.3 |
| CCC[N]C(=O)CCC | CCC[N-]C(=O)CCC | 260.9 |
| CCCC(=O)[N]CN | CCCC(=O)[N-]CN | 273.9 |
| CCC[N]C(=O)CSC | CCC[N-]C(=O)CSC | 277.1 |
| CCCC(=O)[N]CO | CCCC(=O)[N-]CO | 292.8 |
| CCC[N]C(=O)CS | CCC[N-]C(=O)CS | 295.3 |
| CCCC(=O)[N]CCO | CCCC(=O)[N-]CCO | 298.0 |
| CCCC(=O)[N]CC=O | CCCC(=O)[N-]CC=O | 306.3 |
| CCC[N]C(=O)CC#N | CCC[N-]C(=O)CC#N | 316.3 |
| CCCC(=O)[N]CC#N | CCCC(=O)[N-]CC#N | 325.2 |